Calculated positions (Å), relaxed molecules. Atoms in no particular order

| atom | x (Å) | y (Å) | z (Å) |
| --- | --- | --- | --- |
| F1 | -3.01 | 2.44 | -0.71 |
| O2 | 2.40 | 0.84 | -0.09 |
| H3 | -1.57 | -2.17 | 0.61 |
| C4 | 1.75 | 0.42 | 1.09 |
| C5 | 1.55 | -1.09 | 1.14 |
| H6 | 0.67 | -2.72 | 0.03 |
| H7 | 0.98 | -1.34 | 2.04 |
| H8 | 0.80 | 0.94 | 1.20 |
| N9 | -1.63 | -1.31 | 0.07 |
| C10 | 0.84 | -1.66 | -0.10 |
| H11 | 2.38 | 0.72 | 1.92 |
| F12 | -0.93 | 2.61 | -0.02 |
| O13 | -0.32 | 0.12 | -1.13 |
| H14 | 1.73 | 0.90 | -0.78 |
| H15 | 2.52 | -1.58 | 1.22 |
| C16 | -0.48 | -0.99 | -0.36 |
| H17 | -2.31 | 0.16 | -1.70 |
| H18 | -2.18 | 1.18 | 0.60 |
| C19 | -1.93 | 1.73 | -0.31 |
| H20 | 1.47 | -1.52 | -0.97 |
| H21 | -1.24 | 1.47 | -2.30 |
| C22 | -1.50 | 0.84 | -1.45 |

Bonds of each atom but hydrogen, with their lengths:
F1: C19 1.35
O2: C4 1.41, H14 0.96
C4: O2 1.41, C5 1.52, H8 1.09, H11 1.08
C5: C4 1.52, H7 1.09, C10 1.54, H15 1.09
N9: H3 1.02, C16 1.27
C10: C5 1.54, H6 1.08, C16 1.50, H20 1.08
F12: C19 1.36
O13: C16 1.36, C22 1.42
C16: N9 1.27, C10 1.50, O13 1.36
C19: F1 1.35, F12 1.36, H18 1.09, C22 1.51
C22: O13 1.42, H17 1.09, C19 1.51, H21 1.09

Double bond: N9=C16

SMILES: N=C(CCCO)OCC(F)F

Atoms in the order of the SMILES: N9, C16, C10, C5, C4, O2, O13, C22, C19, F12, F1


| atom | x (Å) | y (Å) | z (Å) |
| --- | --- | --- | --- |
| C1 | -0.07 | 0.11 | 0.40 |
| H2 | 1.29 | -1.29 | -1.88 |
| N3 | -0.03 | 0.28 | 1.75 |
| H4 | -1.27 | 0.41 | 3.42 |
| C5 | -0.73 | -1.02 | -3.23 |
| H6 | -1.07 | 0.05 | -0.02 |
| H7 | 1.15 | 0.24 | 3.45 |
| H8 | 1.46 | 0.44 | -2.26 |
| O9 | -0.47 | -0.25 | -2.17 |
| F10 | 0.08 | -0.76 | -4.26 |
| C11 | 1.24 | 0.50 | 2.39 |
| C12 | -1.20 | 0.82 | 2.41 |
| F13 | -0.60 | -2.32 | -2.96 |
| H14 | 1.99 | -0.12 | 1.92 |
| H15 | 1.56 | 1.55 | 2.32 |
| F16 | -1.98 | -0.80 | -3.62 |
| H17 | -1.16 | 1.91 | 2.48 |
| C18 | 0.90 | -0.30 | -1.69 |
| N19 | 1.00 | 0.00 | -0.30 |
| H20 | -2.09 | 0.54 | 1.86 |

Bonds of each atom but hydrogen, with their lengths:
C1: N3 1.36, H6 1.09, N19 1.28
N3: C1 1.36, C11 1.44, C12 1.45
C5: O9 1.34, F10 1.34, F13 1.33, F16 1.33
O9: C5 1.34, C18 1.45
F10: C5 1.34
C11: N3 1.44, H7 1.10, H14 1.08, H15 1.10
C12: N3 1.45, H4 1.09, H17 1.09, H20 1.08
F13: C5 1.33
F16: C5 1.33
C18: H2 1.08, H8 1.09, O9 1.45, N19 1.43
N19: C1 1.28, C18 1.43

Double bond: C1=N19

SMILES: CN(C)/C=N/COC(F)(F)F

Atoms in the order of the SMILES: C12, N3, C11, C1, N19, C18, O9, C5, F16, F10, F13


| atom | x (Å) | y (Å) | z (Å) |
| --- | --- | --- | --- |
| C1 | -0.93 | 0.38 | -2.58 |
| O2 | 3.15 | -1.42 | 3.45 |
| H3 | -0.61 | 0.50 | -3.61 |
| C4 | 1.68 | -0.50 | 1.92 |
| H5 | -0.99 | -2.46 | 1.35 |
| H6 | -4.59 | -0.31 | -2.47 |
| C7 | -0.58 | 1.62 | -1.81 |
| C8 | 1.40 | 0.57 | 1.09 |
| H9 | 1.11 | -2.41 | 2.70 |
| O10 | 3.61 | 0.54 | 2.64 |
| C11 | -0.31 | -1.62 | 1.27 |
| C12 | -0.05 | 1.67 | -0.58 |
| C13 | -2.36 | 0.10 | -2.55 |
| C14 | -0.61 | -0.56 | 0.42 |
| C15 | 0.85 | -1.60 | 2.03 |
| H16 | -0.75 | 2.56 | -2.32 |
| N17 | 2.91 | -0.46 | 2.73 |
| C18 | -3.55 | -0.12 | -2.50 |
| H19 | -0.39 | -0.48 | -2.18 |
| H20 | 2.08 | 1.40 | 1.05 |
| H21 | 0.22 | 2.65 | -0.19 |
| C22 | 0.25 | 0.53 | 0.30 |
| H23 | -1.54 | -0.58 | -0.14 |

Bonds of each atom but hydrogen, with their lengths:
C1: H3 1.09, C7 1.50, C13 1.46, H19 1.09
O2: N17 1.22
C4: C8 1.38, C15 1.38, N17 1.47
C7: C1 1.50, C12 1.34, H16 1.08
C8: C4 1.38, H20 1.07, C22 1.40
O10: N17 1.22
C11: H5 1.08, C14 1.39, C15 1.39
C12: C7 1.34, H21 1.09, C22 1.47
C13: C1 1.46, C18 1.21
C14: C11 1.39, C22 1.39, H23 1.09
C15: C4 1.38, H9 1.08, C11 1.39
N17: O2 1.22, C4 1.47, O10 1.22
C18: H6 1.06, C13 1.21
C22: C8 1.40, C12 1.47, C14 1.39

Double bonds: O2=N17, C7=C12
Triple bond: C13#C18
Aromatic bonds: C4:C8, C4:C15, C8:C22, C11:C14, C11:C15, C14:C22

SMILES: C#CC/C=C\c1cccc([N+](=O)[O-])c1

Atoms in the order of the SMILES: C18, C13, C1, C7, C12, C22, C14, C11, C15, C4, N17, O2, O10, C8


| atom | x (Å) | y (Å) | z (Å) |
| --- | --- | --- | --- |
| H1 | -1.34 | 2.06 | 0.17 |
| N2 | 2.21 | -3.09 | -0.38 |
| C3 | 0.09 | -2.08 | 0.76 |
| O4 | -1.46 | 0.16 | 2.20 |
| C5 | 2.33 | 1.67 | -0.67 |
| H6 | -3.08 | 1.69 | 0.39 |
| H7 | 3.16 | 0.97 | -0.59 |
| C8 | 1.08 | 0.89 | -0.90 |
| O9 | -2.80 | -1.12 | 0.54 |
| C10 | 1.27 | -2.66 | 0.13 |
| O11 | 0.40 | 0.91 | -1.89 |
| H12 | 0.30 | -1.87 | 1.81 |
| O13 | 0.78 | 0.12 | 0.19 |
| H14 | -2.22 | 1.13 | -1.09 |
| S15 | -1.78 | -0.15 | 0.84 |
| C16 | -0.29 | -0.79 | 0.04 |
| H17 | -0.74 | -2.78 | 0.70 |
| H18 | 2.49 | 2.35 | -1.49 |
| C19 | -2.13 | 1.34 | -0.03 |
| H20 | 2.26 | 2.20 | 0.28 |
| H21 | -0.52 | -0.95 | -1.01 |

Bonds of each atom but hydrogen, with their lengths:
N2: C10 1.15
C3: C10 1.46, H12 1.09, C16 1.53, H17 1.09
O4: S15 1.43
C5: H7 1.09, C8 1.49, H18 1.08, H20 1.09
C8: C5 1.49, O11 1.20, O13 1.37
O9: S15 1.44
C10: N2 1.15, C3 1.46
O11: C8 1.20
O13: C8 1.37, C16 1.41
S15: O4 1.43, O9 1.44, C16 1.81, C19 1.76
C16: C3 1.53, O13 1.41, S15 1.81, H21 1.09
C19: H1 1.09, H6 1.10, H14 1.08, S15 1.76

Double bonds: O4=S15, C8=O11, O9=S15
Triple bond: N2#C10

SMILES: CC(=O)O[C@@H](CC#N)S(C)(=O)=O

Atoms in the order of the SMILES: C5, C8, O11, O13, C16, C3, C10, N2, S15, C19, O4, O9


| atom | x (Å) | y (Å) | z (Å) |
| --- | --- | --- | --- |
| C1 | -0.26 | 2.23 | 1.59 |
| H2 | -1.77 | -0.48 | -0.59 |
| C3 | 1.96 | -0.71 | -0.61 |
| C4 | -1.97 | -0.63 | 0.47 |
| H5 | 2.22 | -0.76 | 0.43 |
| C6 | 2.11 | -1.65 | -2.84 |
| H7 | 1.16 | -0.50 | -4.39 |
| O8 | 0.72 | 1.39 | -0.37 |
| H9 | 0.37 | 1.28 | -2.85 |
| C10 | 0.78 | 1.31 | 1.01 |
| C11 | -1.98 | 0.40 | 1.37 |
| H12 | -2.65 | -2.61 | 3.10 |
| S13 | -2.30 | -0.20 | 2.96 |
| H14 | 2.96 | -2.53 | -1.09 |
| C15 | 2.39 | -1.71 | -1.48 |
| C16 | 1.22 | 0.36 | -1.13 |
| H17 | -0.04 | 3.25 | 1.29 |
| H18 | -2.27 | -2.83 | 0.51 |
| C19 | 1.38 | -0.57 | -3.34 |
| H20 | -1.75 | 2.02 | 0.05 |
| C21 | 0.94 | 0.43 | -2.49 |
| C22 | -2.43 | -1.81 | 2.41 |
| H23 | 0.67 | 0.28 | 1.35 |
| H24 | -2.39 | 2.48 | 1.62 |
| C25 | -2.23 | -1.90 | 1.06 |
| H26 | 2.45 | -2.42 | -3.50 |
| C27 | -1.67 | 1.84 | 1.12 |
| H28 | -0.19 | 2.17 | 2.68 |
| Br29 | 2.57 | 1.84 | 1.67 |

Bonds of each atom but hydrogen, with their lengths:
C1: C10 1.50, H17 1.09, C27 1.54, H28 1.09
C3: H5 1.07, C15 1.39, C16 1.40
C4: H2 1.09, C11 1.37, C25 1.42
C6: C15 1.39, C19 1.40, H26 1.07
O8: C10 1.38, C16 1.37
C10: C1 1.50, O8 1.38, H23 1.09, Br29 1.98
C11: C4 1.37, S13 1.73, C27 1.49
S13: C11 1.73, C22 1.71
C15: C3 1.39, C6 1.39, H14 1.07
C16: C3 1.40, O8 1.37, C21 1.39
C19: C6 1.40, H7 1.08, C21 1.38
C21: H9 1.08, C16 1.39, C19 1.38
C22: H12 1.08, S13 1.71, C25 1.37
C25: C4 1.42, H18 1.08, C22 1.37
C27: C1 1.54, C11 1.49, H20 1.09, H24 1.09
Br29: C10 1.98

Aromatic bonds: C3:C15, C3:C16, C4:C11, C4:C25, C6:C15, C6:C19, C11:S13, S13:C22, C16:C21, C19:C21, C22:C25

SMILES: Br[C@@H](CCc1cccs1)Oc1ccccc1

Atoms in the order of the SMILES: Br29, C10, C1, C27, C11, C4, C25, C22, S13, O8, C16, C21, C19, C6, C15, C3


| atom | x (Å) | y (Å) | z (Å) |
| --- | --- | --- | --- |
| C1 | 0.14 | -0.43 | -0.03 |
| H2 | -2.40 | 0.98 | 1.56 |
| H3 | 0.77 | 3.16 | -2.82 |
| C4 | 0.24 | -1.82 | 0.52 |
| C5 | 0.83 | 2.20 | -2.37 |
| H6 | 0.72 | -0.97 | -2.00 |
| H7 | 1.29 | -2.09 | 0.66 |
| H8 | -0.18 | -2.54 | -0.18 |
| H9 | -0.57 | 1.53 | 0.03 |
| Cl10 | -0.69 | 1.11 | 3.15 |
| C11 | 0.90 | 1.10 | -1.87 |
| H12 | -0.26 | -1.94 | 1.48 |
| C13 | -0.60 | 0.55 | 0.50 |
| H14 | 2.03 | -0.42 | -1.00 |
| C15 | -1.48 | 0.42 | 1.69 |
| H16 | -1.72 | -0.61 | 1.93 |
| C17 | 0.99 | -0.22 | -1.26 |

Bonds of each atom but hydrogen, with their lengths:
C1: C4 1.50, C13 1.34, C17 1.51
C4: C1 1.50, H7 1.09, H8 1.09, H12 1.09
C5: H3 1.06, C11 1.21
Cl10: C15 1.80
C11: C5 1.21, C17 1.46
C13: C1 1.34, H9 1.09, C15 1.49
C15: H2 1.08, Cl10 1.80, C13 1.49, H16 1.08
C17: C1 1.51, H6 1.09, C11 1.46, H14 1.09

Double bond: C1=C13
Triple bond: C5#C11

SMILES: C#CC/C(C)=C/CCl

Atoms in the order of the SMILES: C5, C11, C17, C1, C4, C13, C15, Cl10


| atom | x (Å) | y (Å) | z (Å) |
| --- | --- | --- | --- |
| H1 | 0.12 | 0.41 | -2.29 |
| C2 | -0.84 | -1.84 | -0.48 |
| C3 | 0.00 | 2.64 | 1.37 |
| C4 | 1.39 | -1.15 | -0.35 |
| C5 | 1.18 | 0.26 | -2.44 |
| C6 | -1.80 | 0.54 | 1.09 |
| C7 | -1.73 | 4.00 | 2.46 |
| H8 | -1.93 | -1.84 | -0.45 |
| H9 | 1.50 | -3.18 | 0.39 |
| H10 | 0.69 | 3.46 | 1.49 |
| C11 | -0.06 | -0.85 | -0.04 |
| H12 | 1.41 | 1.38 | 0.39 |
| C13 | -1.31 | 2.78 | 1.84 |
| C14 | -2.21 | 1.72 | 1.70 |
| H15 | 2.05 | -0.90 | 0.49 |
| C16 | -0.50 | 0.40 | 0.60 |
| H17 | -2.50 | -0.28 | 1.00 |
| H18 | -3.22 | 1.82 | 2.07 |
| H19 | 2.97 | -0.57 | -1.77 |
| C20 | 1.91 | -0.44 | -1.58 |
| H21 | -0.10 | -2.90 | -2.18 |
| C22 | 1.37 | -2.68 | -0.57 |
| C23 | 0.39 | 1.46 | 0.76 |
| H24 | 1.63 | 0.71 | -3.32 |
| C25 | -0.05 | -2.96 | -1.09 |
| H26 | 2.15 | -3.02 | -1.25 |
| N27 | -2.08 | 4.98 | 2.96 |
| H28 | -0.41 | -3.95 | -0.81 |

Bonds of each atom but hydrogen, with their lengths:
C2: H8 1.09, C11 1.33, C25 1.50
C3: H10 1.08, C13 1.40, C23 1.38
C4: C11 1.51, H15 1.10, C20 1.51, C22 1.55
C5: H1 1.08, C20 1.33, H24 1.09
C6: C14 1.39, C16 1.40, H17 1.08
C7: C13 1.43, N27 1.15
C11: C2 1.33, C4 1.51, C16 1.47
C13: C3 1.40, C7 1.43, C14 1.40
C14: C6 1.39, C13 1.40, H18 1.08
C16: C6 1.40, C11 1.47, C23 1.39
C20: C4 1.51, C5 1.33, H19 1.08
C22: C4 1.55, H9 1.09, C25 1.54, H26 1.09
C23: C3 1.38, H12 1.09, C16 1.39
C25: C2 1.50, H21 1.09, C22 1.54, H28 1.09
N27: C7 1.15

Double bonds: C2=C11, C5=C20
Triple bond: C7#N27
Aromatic bonds: C3:C13, C3:C23, C6:C14, C6:C16, C13:C14, C16:C23

SMILES: C=C[C@@H]1CCC=C1c1ccc(C#N)cc1

Atoms in the order of the SMILES: C5, C20, C4, C22, C25, C2, C11, C16, C6, C14, C13, C7, N27, C3, C23


| atom | x (Å) | y (Å) | z (Å) |
| --- | --- | --- | --- |
| C1 | -2.78 | -0.02 | 1.76 |
| C2 | -0.78 | 0.16 | 0.42 |
| H3 | -1.06 | -0.11 | -1.70 |
| H4 | 0.97 | 1.74 | 1.90 |
| F5 | 3.90 | -1.72 | -1.48 |
| H6 | -0.84 | 0.34 | 2.56 |
| C7 | 0.66 | 0.38 | 0.30 |
| C8 | -1.42 | 0.19 | 1.66 |
| C9 | 4.24 | -0.45 | -1.74 |
| H10 | -3.49 | -0.51 | -1.52 |
| O11 | 4.06 | 0.35 | -0.67 |
| H12 | 1.41 | -0.79 | -1.41 |
| N13 | 1.34 | 1.16 | 1.17 |
| C14 | -4.95 | -0.50 | 0.71 |
| C15 | -1.54 | -0.10 | -0.73 |
| F16 | 3.53 | -0.06 | -2.79 |
| H17 | -3.27 | 0.00 | 2.72 |
| C18 | 2.79 | 0.47 | -0.17 |
| C19 | 1.58 | -0.10 | -0.60 |
| N20 | 2.66 | 1.25 | 0.89 |
| C21 | -3.53 | -0.27 | 0.61 |
| C22 | -2.91 | -0.32 | -0.64 |
| F23 | 5.52 | -0.42 | -2.05 |
| N24 | -6.09 | -0.67 | 0.79 |

Bonds of each atom but hydrogen, with their lengths:
C1: C8 1.38, H17 1.08, C21 1.40
C2: C7 1.46, C8 1.40, C15 1.40
F5: C9 1.34
C7: C2 1.46, N13 1.35, C19 1.37
C8: C1 1.38, C2 1.40, H6 1.08
C9: F5 1.34, O11 1.35, F16 1.33, F23 1.32
O11: C9 1.35, C18 1.37
N13: H4 1.00, C7 1.35, N20 1.35
C14: C21 1.44, N24 1.16
C15: C2 1.40, H3 1.08, C22 1.39
F16: C9 1.33
C18: O11 1.37, C19 1.40, N20 1.32
C19: C7 1.37, H12 1.08, C18 1.40
N20: N13 1.35, C18 1.32
C21: C1 1.40, C14 1.44, C22 1.40
C22: H10 1.07, C15 1.39, C21 1.40
F23: C9 1.32
N24: C14 1.16

Triple bond: C14#N24
Aromatic bonds: C1:C8, C1:C21, C2:C8, C2:C15, C7:N13, C7:C19, N13:N20, C15:C22, C18:C19, C18:N20, C21:C22

SMILES: N#Cc1ccc(-c2cc(OC(F)(F)F)n[nH]2)cc1

Atoms in the order of the SMILES: N24, C14, C21, C22, C15, C2, C7, C19, C18, O11, C9, F16, F23, F5, N20, N13, C8, C1